# Isomers of C10H11NO, calculated (gas phase, 298.15 K, machine-learned potential, ±0.9 kJ/mol)

isomer: relative enthalpy (kJ/mol)
- C=CC/C=C/C=N/c1ccco1: 0
- C=CC/C=C\C=N\c1ccco1: 7
- C=CC/C=C/C=N\c1ccco1: 16
- C=CC/C=C\C=N/c1ccco1: 26